Proton affinities, calculated (gas phase, 298.15 K, machine-learned potential, ±0.5 kcal/mol)

CC(=O)CCPC#N

ion formed,atom,proton affinity (kcal/mol)
CC(=O)CC[PH2+]C#N,P,202.9
CC(=O)CCPC#[NH+],N,201.1
CC(=[OH+])CCPC#N,O,197.5

CC(=O)CCPC(=O)O

ion formed,atom,proton affinity (kcal/mol)
CC(=[OH+])CCPC(=O)O,O,212.4
CC(=O)CCPC(O)=[OH+],O,212.2
CC(=O)CC[PH2+]C(=O)O,P,211.6

CC(=O)CCPC=O

ion formed,atom,proton affinity (kcal/mol)
CC(=O)CC[PH2+]C=O,P,211.2
CC(=O)CCPC=[OH+],O,210.8
CC(=[OH+])CCPC=O,O,208.1

CC(=O)CCPOc1ccccc1

ion formed,atom,proton affinity (kcal/mol)
CC(=O)CC[PH2+]Oc1ccccc1,P,230.5
CC(=[OH+])CCPOc1ccccc1,O,212.5

CC(=O)CPCC1CO1

ion formed,atom,proton affinity (kcal/mol)
CC(=O)C[PH2+]CC1CO1,P,220.2
CC(=[OH+])CPCC1CO1,O,216.7
CC(=O)CPCC1C[OH+]1,O,212.2

CC(=O)CPCN

ion formed,atom,proton affinity (kcal/mol)
CC(=O)CPC[NH3+],N,229.3
CC(=O)C[PH2+]CN,P,220.2